A relaxed molecule: calculated positions (Å); atoms in the order of the SMILES, hydrogens last

# C[C@H]([SiH3])N=O

atom x y z
C1 -0.239 -1.355 -0.229
C2 0.207 -0.129 0.548
Si3 -0.544 1.483 -0.118
N4 1.662 0.097 0.581
O5 2.285 -0.555 -0.228
H6 0.015 -1.266 -1.283
H7 -1.317 -1.480 -0.141
H8 0.251 -2.250 0.152
H9 -0.083 -0.167 1.602
H10 -2.010 1.341 -0.054
H11 -0.117 1.648 -1.520
H12 -0.112 2.634 0.691